# Electron affinities of radicals, calculated (isolated molecules, 298.15 K, ±0.5 kcal/mol)

radical	anion	electron affinity (kcal/mol)
[NH]c1cccc(NCC=O)c1	[NH-]c1cccc(NCC=O)c1	39.4
Nc1cccc([N]CC=O)c1	Nc1cccc([N-]CC=O)c1	45.9
Nc1cccc(N[CH]C=O)c1	Nc1cccc(N[CH-]C=O)c1	34.9